Computed bonds broken and formed (isolated molecules, 298.15 K, bond dissociation enthalpies in kJ/mol, machine-learned potential, ±2 kJ/mol)

C1CCNCNCC1 + chlorine (ClCl) → hydrogen chloride (Cl) + ClC1CCCNCNC1: ΔH -137.8 kJ/mol
  broken: H-C in C1CCNCNCC1 395.3, Cl-Cl in chlorine (ClCl) 242.0
  formed: H-Cl in hydrogen chloride (Cl) 431.1, C-Cl in ClC1CCCNCNC1 344.0